Conformers of C=Cc1cocc1CN, calculated (gas phase, atoms numbered as in the SMILES, hydrogens last, machine-learned potential, ±0.1 kcal/mol):

conformer,shape,energy above the lowest (kcal/mol)
1,C1-C2-C3-C4 172°; C6-C7-C8-N9 110°; C7-C8-N9-H17 56°,0.00
2,C1-C2-C3-C4 30°; C6-C7-C8-N9 118°; C7-C8-N9-H17 -60°,0.73
3,C1-C2-C3-C4 -31°; C6-C7-C8-N9 110°; C7-C8-N9-H17 -56°,1.01
4,C1-C2-C3-C4 175°; C6-C7-C8-N9 106°; C7-C8-N9-H17 54°,1.15